# Electron affinities of radicals (calculated, gas phase, 298.15 K, from a machine-learned potential, ±0.5 kcal/mol)

radical: anion; electron affinity (kcal/mol)
[O]Cc1nncnc1OCC1CNC2SCCC2C1: [O-]Cc1nncnc1OCC1CNC2SCCC2C1; 58.7
[O]Cc1nncnc1F: [O-]Cc1nncnc1F; 61.7
[O]Cc1nnon1: [O-]Cc1nnon1; 62.6
[O]Cc1nncs1: [O-]Cc1nncs1; 63.1